**Computed bonds broken and formed (gas phase, 298.15 K, bond dissociation enthalpies in kJ/mol, ±2 kJ/mol)**

COC(=O)C=C=CCO + bromine (BrBr) → COC(=O)C=C=CBr + OCBr: ΔH -10.3 kJ/mol
  broken: C-C in COC(=O)C=C=CCO 316.4, Br-Br in bromine (BrBr) 192.5
  formed: C-Br in COC(=O)C=C=CBr 231.7, C-Br in OCBr 287.5